## Enthalpies of isomers (calculated, isolated molecules, 298.15 K)

### C11H11NO3 (±0.03 eV)

| isomer | ΔH relative to the lowest isomer listed (eV) |
| --- | --- |
| O=[N+]([O-])c1ccc(C2=CCC[C@@H]2O)cc1 | 3.840 |
| C=CC[C@@H]1C(=O)NC(=O)[C@H]1c1ccco1 | 1.074 |
| CC(=O)c1cccc(NC(=O)CC=O)c1 | 0.572 |
| COC(=O)c1c[nH]c2cc(CO)ccc12 | 0.539 |
| CC(=O)c1cccc(C(=O)CC(N)=O)c1 | 0.101 |
| NC(=O)C/C=C/c1cccc(C(=O)O)c1 | 0.000 |

### C3H10N2Si (±0.007 eV)

| isomer | ΔH relative to the lowest isomer listed (eV) |
| --- | --- |
| NC[C@@H]1C[N@]1[SiH3] | 0.083 |
| NC[C@@H]1C[N@@]1[SiH3] | 0.000 |